Isomers, calculated (gas phase, 298.15 K):

C9H11N3O6S (±0.04 eV)

isomer	ΔH relative to the lowest isomer listed (eV)
O=C(O)c1nonc1NC(=O)[C@H]1OCS[C@@H]1CCO	2.981
COC(=O)n1cc(S(C)(=O)=O)c(C(N)=O)c1C(N)=O	0.000

C17H25NO (±0.04 eV)

isomer	ΔH relative to the lowest isomer listed (eV)
c1ccc(O[C@H]2CCC[C@@H]3CCCC[C@H]3CN2)cc1	0.000
C=C[C@H]1CC[C@@H](/N=C/c2ccoc2C)CC[C@H](C)C1	1.457

C5H5NO5 (±0.009 eV)

isomer	ΔH relative to the lowest isomer listed (eV)
O=CCOC(=O)/C=C/[N+](=O)[O-]	0.000
O=CCOC(=O)/C=C\[N+](=O)[O-]	0.175

C4H7BO4 (±0.018 eV)

isomer	ΔH relative to the lowest isomer listed (eV)
COC(=O)BCC(=O)O	0.000
COC(=O)CBC(=O)O	0.011

C8H12BrNS (±0.02 eV)

isomer	ΔH relative to the lowest isomer listed (eV)
NC[C@H](Br)CCc1cccs1	0.000
NCCC[C@H](Br)c1cccs1	0.149

C14H12N2O2 (±0.03 eV)

isomer	ΔH relative to the lowest isomer listed (eV)
COC(=O)CCc1cccc2c(C#N)cncc12	0.000
C#Cc1cccc(NC)c1NC(=O)c1ccco1	2.064
O=C(Oc1cnccn1)c1cccc2c1CCC2	0.101
O=C(Oc1ccccc1)c1nccc2c1CCN2	0.143

C8H13NO (±0.009 eV)

isomer	ΔH relative to the lowest isomer listed (eV)
CO[C@@H]1CC[C@@H](C#N)CC1	0.000
CO[C@@H]1CC[C@H](C#N)CC1	0.008

C12H12N2O (±0.03 eV)

isomer	ΔH relative to the lowest isomer listed (eV)
C=C(CC#N)CO/C=C\c1ccncc1	1.947
COc1cc(N)nc(-c2ccccc2)c1	0.000
N#CCC[C@H](CO)c1ccc(C#N)cc1	0.561
N#C[C@H](NC(=O)c1ccccc1)C1CC1	0.849
COc1ncc(Cc2ccccc2)cn1	0.348
C#CCC[C@](N)(C#N)Oc1ccccc1	2.448
C/N=C(\Cc1ccc(C#N)cc1)C(C)=O	0.795
CC(=O)c1nc2ccc(C3CC3)cc2[nH]1	0.310
N=C(Cc1ccc(N)cc1)c1ccco1	0.788
C#CCCC(=O)/N=C/c1ccc(N)cc1	1.821
N#CC/C=C/C(=O)Cc1ccc(N)cc1	0.760
N#CC[C@H](CO)Cc1ccc(C#N)cc1	0.521